Calculated bond strengths (gas phase, 298.15 K, from a machine-learned potential, ±3 kJ/mol):

**COC(=O)c1cccnc1Cn1ncnc1OC**

| bond | radicals formed | bond dissociation enthalpy (kJ/mol) |
| --- | --- | --- |
| C-H | COC(=O)c1cccnc1Cn1n[c]nc1OC + hydrogen atom, [H] | 492.6 |
| C-H | COC(=O)c1c[c]cnc1Cn1ncnc1OC + hydrogen atom, [H] | 476.3 |
| C-H | COC(=O)c1[c]ccnc1Cn1ncnc1OC + hydrogen atom, [H] | 473.4 |
| C-O | COC(=O)c1cccnc1Cn1[c]ncn1 + methoxy radical, C[O] | 468.8 |
| C-H | COC(=O)c1cc[c]nc1Cn1ncnc1OC + hydrogen atom, [H] | 450.0 |
| C-C | CO[C]=O + COc1ncnn1Cc1[c]cccn1 | 442.4 |
| C-O | methoxy radical, C[O] + COc1ncnn1Cc1ncccc1[C]=O | 420.2 |
| C-H | [CH2]Oc1ncnn1Cc1ncccc1C(=O)OC + hydrogen atom, [H] | 416.9 |
| C-H | [CH2]OC(=O)c1cccnc1Cn1ncnc1OC + hydrogen atom, [H] | 416.6 |
| C-C | COC(=O)c1[c]nccc1 + [CH2]n1ncnc1OC | 385.9 |
| C-H | COC(=O)c1cccnc1[CH]n1ncnc1OC + hydrogen atom, [H] | 373.0 |
| C-O | methyl radical, [CH3] + COc1ncnn1Cc1ncccc1C([O])=O | 370.2 |
| C-N | [CH2]c1ncccc1C(=O)OC + COC1=NC=N[N]1 | 315.5 |
| C-O | COC(=O)c1cccnc1Cn1ncnc1[O] + methyl radical, [CH3] | 257.5 |

**NCc1cc(-c2ccccc2)nc(Br)n1**

| bond | radicals formed | bond dissociation enthalpy (kJ/mol) |
| --- | --- | --- |
| C-C | NCc1c[c]nc(Br)n1 + phenyl radical, [c]1ccccc1 | 484.1 |
| C-H | NCc1[c]c(-c2ccccc2)nc(Br)n1 + hydrogen atom, [H] | 475.7 |
| C-H | NCc1cc(-c2cc[c]cc2)nc(Br)n1 + hydrogen atom, [H] | 472.4 |
| C-H | NCc1cc(-c2c[c]ccc2)nc(Br)n1 + hydrogen atom, [H] | 471.9 |
| C-H | NCc1cc(-c2[c]cccc2)nc(Br)n1 + hydrogen atom, [H] | 468.2 |
| N-H | [NH]Cc1cc(-c2ccccc2)nc(Br)n1 + hydrogen atom, [H] | 417.3 |
| C-C | [CH2]N + Brc1n[c]cc(-c2ccccc2)n1 | 394.3 |
| C-Br | NCc1cc(-c2ccccc2)n[c]n1 + bromine atom, [Br] | 326.1 |
| C-N | amino radical, [NH2] + [CH2]c1cc(-c2ccccc2)nc(Br)n1 | 319.6 |
| C-H | N[CH]c1cc(-c2ccccc2)nc(Br)n1 + hydrogen atom, [H] | 312.3 |

**O=S(=O)(NCCl)c1cccc(Cl)c1**

| bond | radicals formed | bond dissociation enthalpy (kJ/mol) |
| --- | --- | --- |
| C-H | O=S(=O)(NCCl)c1[c]c(Cl)ccc1 + hydrogen atom, [H] | 485.2 |
| C-H | O=S(=O)(NCCl)c1[c]ccc(Cl)c1 + hydrogen atom, [H] | 481.1 |
| C-H | O=S(=O)(NCCl)c1cc[c]c(Cl)c1 + hydrogen atom, [H] | 480.7 |
| C-H | O=S(=O)(NCCl)c1c[c]cc(Cl)c1 + hydrogen atom, [H] | 474.8 |
| N-H | O=S(=O)([N]CCl)c1cccc(Cl)c1 + hydrogen atom, [H] | 440.8 |
| C-Cl | O=S(=O)(NCCl)c1c[c]ccc1 + chlorine atom, [Cl] | 403.8 |
| C-H | O=S(=O)(N[CH]Cl)c1cccc(Cl)c1 + hydrogen atom, [H] | 401.7 |
| C-N | [NH]S(=O)(=O)c1cccc(Cl)c1 + [CH2]Cl | 372.0 |
| C-S | O=[S](=O)NCCl + Clc1c[c]ccc1 | 355.3 |
| C-Cl | [CH2]NS(=O)(=O)c1cccc(Cl)c1 + chlorine atom, [Cl] | 336.3 |
| N-S | O=[S](=O)c1cccc(Cl)c1 + [NH]CCl | 311.1 |